**Acidities (calculated, gas phase, 298.15 K, from a machine-learned potential, ±0.5 kcal/mol)**

**CCNC(=O)CC(=O)O**

ion formed: atom; deprotonation enthalpy (kcal/mol)
CCNC(=O)CC(=O)[O-]: O; 331.2
CC[N-]C(=O)CC(=O)O: N; 337.5
CCNC(=O)[CH-]C(=O)O: C; 341.1

**CC1COC(Oc2cn(B(O)O)nn2)SC1**

CC1COC(Oc2cn(B([O-])O)nn2)SC1: O; 339.6

**C#Cc1cc(F)oc1CC**

[C-]#Cc1cc(F)oc1CC: C; 369.5

**COc1ccc(CC(=O)OC(=O)CC2CO2)cc1**

COc1ccc([CH-]C(=O)OC(=O)CC2CO2)cc1: C; 340.6
COc1ccc(CC(=O)OC(=O)[CH-]C2CO2)cc1: C; 343.1

**CN(C)CNC(=O)c1cccc(Br)c1**

CN(C)C[N-]C(=O)c1cccc(Br)c1: N; 345.8

**O=C(O)c1ccnnn1**

O=C([O-])c1ccnnn1: O; 330.9